Calculated geometry (gas phase, Å, at the energy minimum)

18
C4H9BrN2S2
C -1.1531 2.0214 -0.7226
H -1.6796 -1.7086 0.2723
H 2.6889 -1.7132 -0.9005
H -0.8581 2.8022 -1.4135
H -0.2469 -2.3429 -0.2334
H 1.7393 -0.8090 -1.8652
C -0.1329 -0.3880 0.2047
N 1.7525 -1.3534 -1.0127
Br -3.1173 2.2641 -0.5508
S -0.7485 0.4058 -1.3843
C 1.3857 -0.5124 0.1223
C -0.5674 0.5484 1.3259
H 0.0167 0.3545 2.2248
H 1.8197 0.4894 0.0962
H -1.6231 0.3937 1.5508
N -0.6791 -1.6966 0.4161
S -0.3095 2.2559 0.8340
H 1.7126 -1.0113 1.0360
SMILES: NC[C@@]1(N)CS[C@H](Br)S1